Deprotonation enthalpies (calculated, gas phase, 298.15 K, ±0.6 kcal/mol)

O=C(O)C=NC(=O)CCO:

ion formed: atom | deprotonation enthalpy (kcal/mol)
O=C([O-])C=NC(=O)CCO: O | 318.7
O=C(O)C=NC(=O)[CH-]CO: C | 334.8
O=C(O)C=NC(=O)CC[O-]: O | 353.1

O=C(O)CC(=O)N=CF:

O=C(O)[CH-]C(=O)N=CF: C | 324.2
O=C([O-])CC(=O)N=CF: O | 327.5

O=C(O)CC(=O)N=COc1ccccc1:

O=C(O)[CH-]C(=O)N=COc1ccccc1: C | 328.9
O=C([O-])CC(=O)N=COc1ccccc1: O | 331.5

O=C(O)CC(=O)N=Cc1ccc(F)cc1:

O=C(O)[CH-]C(=O)N=Cc1ccc(F)cc1: C | 325.0
O=C([O-])CC(=O)N=Cc1ccc(F)cc1: O | 331.0